## Computed conformers (gas phase, atoms numbered as in the SMILES, hydrogens last, machine-learned potential, ±0.1 kcal/mol)

### CC(C)(C)[C@@H](O)/C=C\C(=O)[SiH3]

conformer  shape                                                                                                      energy above the lowest (kcal/mol)
1          C1-C2-C5-O6 -58°; C2-C5-O6-H22 -165°; C2-C5-C7-C8 165°; C7-C8-C9-O10 24°; hydrogen bond O6-H···O10 1.99 Å  0.00
2          C1-C2-C5-O6 -63°; C2-C5-O6-H22 80°; C2-C5-C7-C8 -102°; C7-C8-C9-O10 6°; hydrogen bond O6-H···O10 1.75 Å    0.80
3          C1-C2-C5-O6 59°; C2-C5-O6-H22 -169°; C2-C5-C7-C8 108°; C7-C8-C9-O10 -19°                                   1.63

### CC(C)C(=O)/C=C/[C@@H](O)B(O)O

conformer  shape                                                                                                                         energy above the lowest (kcal/mol)
1          C1-C2-C4-O5 15°; C2-C4-C6-C7 -174°; C6-C7-C8-O9 136°; C7-C8-O9-H23 -54°; C7-C8-B10-O11 62°; hydrogen bond O12-H···O9 2.11 Å   0.00
2          C1-C2-C4-O5 26°; C2-C4-C6-C7 2°; C6-C7-C8-O9 130°; C7-C8-O9-H23 -61°; C7-C8-B10-O11 59°; hydrogen bond O12-H···O9 2.11 Å      0.29
3          C1-C2-C4-O5 116°; C2-C4-C6-C7 -175°; C6-C7-C8-O9 136°; C7-C8-O9-H23 -54°; C7-C8-B10-O11 63°; hydrogen bond O12-H···O9 2.12 Å  0.98

### CC(C)C(=O)/C=C\[C@@H](O)B(O)O

conformer  shape                                                                                                                                                            energy above the lowest (kcal/mol)
1          C1-C2-C4-O5 15°; C2-C4-C6-C7 -151°; C6-C7-C8-O9 150°; C7-C8-O9-H23 119°; C7-C8-B10-O11 70°; hydrogen bond O9-H···O12 2.13 Å; hydrogen bond O11-H···O5 1.79 Å     0.00
2          C1-C2-C4-O5 -111°; C2-C4-C6-C7 -153°; C6-C7-C8-O9 152°; C7-C8-O9-H23 -65°; C7-C8-B10-O11 69°; hydrogen bond O11-H···O5 1.87 Å; hydrogen bond O12-H···O9 2.13 Å   1.43
3          C1-C2-C4-O5 -24°; C2-C4-C6-C7 -158°; C6-C7-C8-O9 154°; C7-C8-O9-H23 -67°; C7-C8-B10-O11 -111°; hydrogen bond O11-H···O9 2.13 Å; hydrogen bond O12-H···O5 1.88 Å  1.55
4          C1-C2-C4-O5 109°; C2-C4-C6-C7 -156°; C6-C7-C8-O9 153°; C7-C8-O9-H23 -66°; C7-C8-B10-O11 -111°; hydrogen bond O11-H···O9 2.13 Å; hydrogen bond O12-H···O5 1.87 Å  2.31

### CC(C)C(=O)/C=C/[C@@H](O)C#N

conformer  shape                                                                    energy above the lowest (kcal/mol)
1          C1-C2-C4-O5 -16°; C2-C4-C6-C7 178°; C6-C7-C8-O9 -123°; C7-C8-O9-H22 56°  0.00
2          C1-C2-C4-O5 -14°; C2-C4-C6-C7 173°; C6-C7-C8-O9 0°; C7-C8-O9-H22 179°    0.88
3          C1-C2-C4-O5 25°; C2-C4-C6-C7 1°; C6-C7-C8-O9 4°; C7-C8-O9-H22 64°        1.40
4          C1-C2-C4-O5 120°; C2-C4-C6-C7 175°; C6-C7-C8-O9 0°; C7-C8-O9-H22 179°    1.78
5          C1-C2-C4-O5 -15°; C2-C4-C6-C7 178°; C6-C7-C8-O9 116°; C7-C8-O9-H22 63°   1.81

### CC(C)C(=O)/C=C\[C@@H](O)C#N

conformer  shape                                                                                                     energy above the lowest (kcal/mol)
1          C1-C2-C4-O5 101°; C2-C4-C6-C7 -156°; C6-C7-C8-O9 -64°; C7-C8-O9-H22 62°; hydrogen bond O9-H···O5 1.84 Å   0.00
2          C1-C2-C4-O5 112°; C2-C4-C6-C7 160°; C6-C7-C8-O9 75°; C7-C8-O9-H22 -73°; hydrogen bond O9-H···O5 1.97 Å    0.03
3          C1-C2-C4-O5 20°; C2-C4-C6-C7 165°; C6-C7-C8-O9 72°; C7-C8-O9-H22 -73°; hydrogen bond O9-H···O5 1.95 Å     0.18
4          C1-C2-C4-O5 -125°; C2-C4-C6-C7 -146°; C6-C7-C8-O9 -69°; C7-C8-O9-H22 61°; hydrogen bond O9-H···O5 1.86 Å  0.52
5          C1-C2-C4-O5 -111°; C2-C4-C6-C7 161°; C6-C7-C8-O9 75°; C7-C8-O9-H22 -73°; hydrogen bond O9-H···O5 1.97 Å   0.95

### CC(C)C(=O)/C=C\[C@@H](O)C(F)F

conformer  shape                                                                                                                       energy above the lowest (kcal/mol)
1          C1-C2-C4-O5 -14°; C2-C4-C6-C7 159°; C6-C7-C8-O9 71°; C7-C8-O9-H23 -70°; C7-C8-C10-F11 63°; hydrogen bond O9-H···O5 1.94 Å   0.00
2          C1-C2-C4-O5 113°; C2-C4-C6-C7 160°; C6-C7-C8-O9 71°; C7-C8-O9-H23 -72°; C7-C8-C10-F11 170°; hydrogen bond O9-H···O5 1.94 Å  0.68
3          C1-C2-C4-O5 -99°; C2-C4-C6-C7 164°; C6-C7-C8-O9 70°; C7-C8-O9-H23 -73°; C7-C8-C10-F11 52°; hydrogen bond O9-H···O5 1.94 Å   0.83
4          C1-C2-C4-O5 16°; C2-C4-C6-C7 -167°; C6-C7-C8-O9 -39°; C7-C8-O9-H23 47°; C7-C8-C10-F11 59°; hydrogen bond O9-H···O5 1.71 Å   0.89
5          C1-C2-C4-O5 -20°; C2-C4-C6-C7 -164°; C6-C7-C8-O9 156°; C7-C8-O9-H23 172°; C7-C8-C10-F11 -56°                                0.91